Acidities, calculated (isolated molecules, 298.15 K, ±0.02 eV)

NS(=O)(=O)c1cc2nnoc2cn1:

{"ion_formed": "[NH-]S(=O)(=O)c1cc2nnoc2cn1", "atom": "N", "deprotonation_enthalpy_ev": 14.534}

NS(=O)(=O)c1cc[nH]n1:

{"ion_formed": "NS(=O)(=O)c1cc[n-]n1", "atom": "N", "deprotonation_enthalpy_ev": 14.411}
{"ion_formed": "[NH-]S(=O)(=O)c1cc[nH]n1", "atom": "N", "deprotonation_enthalpy_ev": 14.974}

NS(=O)(=O)c1ccc(Br)cc1:

{"ion_formed": "[NH-]S(=O)(=O)c1ccc(Br)cc1", "atom": "N", "deprotonation_enthalpy_ev": 14.624}

NS(=O)(=O)c1ccc(CCCC2(F)CCNC2F)cc1:

{"ion_formed": "[NH-]S(=O)(=O)c1ccc(CCCC2(F)CCNC2F)cc1", "atom": "N", "deprotonation_enthalpy_ev": 14.715}

NS(=O)(=O)c1ccc(Cl)cc1:

{"ion_formed": "[NH-]S(=O)(=O)c1ccc(Cl)cc1", "atom": "N", "deprotonation_enthalpy_ev": 14.640}

NS(=O)(=O)c1ccc2ccsc2c1Cc1ccc[nH]1:

{"ion_formed": "[NH-]S(=O)(=O)c1ccc2ccsc2c1Cc1ccc[nH]1", "atom": "N", "deprotonation_enthalpy_ev": 14.384}
{"ion_formed": "NS(=O)(=O)c1ccc2ccsc2c1Cc1ccc[n-]1", "atom": "N", "deprotonation_enthalpy_ev": 14.614}

NS(=O)(=O)c1ccc[nH]1:

{"ion_formed": "NS(=O)(=O)c1ccc[n-]1", "atom": "N", "deprotonation_enthalpy_ev": 14.584}
{"ion_formed": "[NH-]S(=O)(=O)c1ccc[nH]1", "atom": "N", "deprotonation_enthalpy_ev": 14.760}

NS(=O)(=O)c1cccc2c1CCCC2:

{"ion_formed": "[NH-]S(=O)(=O)c1cccc2c1CCCC2", "atom": "N", "deprotonation_enthalpy_ev": 14.765}

NS(=O)(=O)c1cccc2cccc(NS(=O)(=O)c3ccccc3)c12:

{"ion_formed": "NS(=O)(=O)c1cccc2cccc([N-]S(=O)(=O)c3ccccc3)c12", "atom": "N", "deprotonation_enthalpy_ev": 13.920}
{"ion_formed": "[NH-]S(=O)(=O)c1cccc2cccc(NS(=O)(=O)c3ccccc3)c12", "atom": "N", "deprotonation_enthalpy_ev": 14.148}

NS(=O)(=O)c1cccc2ccccc12:

{"ion_formed": "[NH-]S(=O)(=O)c1cccc2ccccc12", "atom": "N", "deprotonation_enthalpy_ev": 14.690}